**Vibrations (calculated, gas phase, harmonic)**

O=C1C[C@@H](C(=O)O)N1, C4H5NO3

Vibrational wavenumbers, cm⁻¹: 48, 74, 197, 303, 384, 423, 491, 555, 587, 635, 724, 769, 808, 947, 1002, 1025, 1070, 1120, 1176, 1187, 1203, 1278, 1328, 1374, 1435, 1467, 1827, 1872, 3095, 3105, 3174, 3619, 3774
Zero-point energy: 251.7 kJ/mol
Entropy at 298.15 K (vibrations below 60 cm^-1 counted as 60): 358.2 J/(mol K)
Rotational constants (GHz): 5.041, 1.359, 1.219

O=C1C[C@@H](C(F)(F)F)N1, C4H4F3NO

Vibrational wavenumbers, cm⁻¹: 52, 71, 194, 255, 349, 379, 396, 496, 528, 549, 593, 668, 770, 801, 939, 990, 1022, 1052, 1120, 1176, 1195, 1205, 1221, 1291, 1326, 1389, 1436, 1469, 1877, 3095, 3114, 3182, 3632
Zero-point energy: 226.3 kJ/mol
Entropy at 298.15 K (vibrations below 60 cm^-1 counted as 60): 372.1 J/(mol K)
Rotational constants (GHz): 3.664, 1.067, 1.008

O=C1C[C@@H](C2CC2)N1, C6H9NO

Vibrational wavenumbers, cm⁻¹: 48, 81, 191, 275, 349, 391, 422, 522, 555, 743, 775, 814, 836, 907, 937, 970, 977, 1008, 1047, 1054, 1079, 1100, 1136, 1190, 1199, 1203, 1222, 1241, 1283, 1330, 1386, 1452, 1468, 1474, 1520, 1854, 3043, 3096, 3144, 3149, 3161, 3163, 3232, 3245, 3626
Zero-point energy: 376.2 kJ/mol
Entropy at 298.15 K (vibrations below 60 cm^-1 counted as 60): 362.0 J/(mol K)
Rotational constants (GHz): 6.689, 1.135, 1.039

O=C1C[C@@H]([C@@H]2CO2)N1, C5H7NO2

Vibrational wavenumbers, cm⁻¹: 54, 77, 202, 301, 358, 398, 444, 540, 557, 759, 803, 859, 904, 956, 964, 1009, 1038, 1097, 1100, 1161, 1168, 1182, 1200, 1234, 1275, 1286, 1332, 1389, 1461, 1477, 1537, 1860, 3072, 3097, 3115, 3131, 3165, 3212, 3628
Zero-point energy: 313.4 kJ/mol
Entropy at 298.15 K (vibrations below 60 cm^-1 counted as 60): 358.6 J/(mol K)
Rotational constants (GHz): 7.078, 1.143, 1.048

O=C1C[C@@H]([C@H]2CO2)N1, C5H7NO2

Vibrational wavenumbers, cm⁻¹: 41, 109, 199, 269, 397, 429, 496, 552, 597, 728, 789, 864, 896, 948, 976, 1017, 1034, 1086, 1114, 1136, 1166, 1180, 1194, 1202, 1261, 1306, 1381, 1403, 1448, 1465, 1533, 1859, 3070, 3098, 3122, 3133, 3166, 3219, 3629
Zero-point energy: 314.1 kJ/mol
Entropy at 298.15 K (vibrations below 60 cm^-1 counted as 60): 354.5 J/(mol K)
Rotational constants (GHz): 4.916, 1.403, 1.317

O=C1C[C@@H](CCl)N1, C4H6ClNO

Vibrational wavenumbers, cm⁻¹: 54, 104, 195, 330, 382, 446, 506, 552, 728, 765, 832, 898, 961, 1011, 1038, 1092, 1138, 1190, 1201, 1234, 1267, 1315, 1389, 1410, 1466, 1482, 1862, 3078, 3087, 3096, 3154, 3164, 3629
Zero-point energy: 263.5 kJ/mol
Entropy at 298.15 K (vibrations below 60 cm^-1 counted as 60): 352.5 J/(mol K)
Rotational constants (GHz): 6.547, 1.087, 0.986